# Computed bonds broken and formed (isolated molecules, 298.15 K, bond dissociation enthalpies in kcal/mol, machine-learned potential, ±0.5 kcal/mol)

C=CCC(OC)OC + C -> C=CCC(C)(OC)OC + [H][H]; broken C-H in C=CCC(OC)OC 96.1, C-H in C 104.7; formed C-C in C=CCC(C)(OC)OC 88.4, H-H in [H][H] 104.1; ΔH 200.8 - 192.5 = 8.3 kcal/mol

C=CCCC(OC)(OC)S(C)=O + OO -> COC(CO)(OC)S(C)=O + C=CCO; broken C-C in C=CCCC(OC)(OC)S(C)=O 72.8, O-O in OO 50.1; formed C-O in COC(CO)(OC)S(C)=O 95.3, C-O in C=CCO 79.2; ΔH 122.9 - 174.5 = -51.6 kcal/mol